# Geometry of CC[C@@H]1C[C@@H](N)C(=O)O1, C6H11NO2 (calculated, isolated molecules, Å, at the energy minimum)

20
CC[C@@H]1C[C@@H](N)C(=O)O1 C6H11NO2
H -2.081 -2.041 -1.741
C -0.397 0.717 0.328
H 2.438 2.060 1.815
H 0.422 0.643 2.283
O 0.054 0.856 -1.044
H -1.153 -1.074 1.335
H -2.197 -0.452 0.053
C -0.451 -1.424 -0.711
H 1.440 -0.096 1.060
C 0.796 0.763 1.264
C 1.586 2.056 1.138
H -1.045 1.573 0.512
H 1.955 2.185 0.123
O 0.363 -0.481 -2.815
H -0.747 -2.900 -2.059
C -1.160 -0.606 0.354
H 0.960 2.915 1.379
N -1.265 -2.459 -1.309
H 0.443 -1.895 -0.294
C 0.040 -0.341 -1.670

Rotational constants (GHz): 2.988, 1.168, 0.937